## Geometry and vibrations of NS(=O)(=O)C(=O)c1cc(NC(=O)c2ncncn2)sc1/C=N\O, C10H8N6O5S2, computed (gas phase, Å, at the energy minimum)

Harmonic vibrations (cm^-1): 14, 29, 30, 44, 47, 70, 74, 108, 122, 133, 135, 173, 185, 199, 202, 237, 292, 296, 316, 320, 348, 356, 379, 401, 443, 447, 460, 478, 512, 517, 569, 577, 594, 626, 634, 658, 689, 699, 710, 732, 738, 748, 763, 821, 829, 854, 906, 927, 932, 947, 980, 1011, 1046, 1091, 1100, 1149, 1168, 1185, 1206, 1219, 1242, 1277, 1303, 1329, 1334, 1364, 1404, 1410, 1424, 1461, 1478, 1539, 1590, 1596, 1600, 1612, 1656, 1734, 1762, 3200, 3202, 3232, 3235, 3536, 3576, 3648, 3837
Zero-point energy: 5.521 eV
Entropy at 298.15 K (vibrations below 60 cm^-1 counted as 60): 642.0 J/(mol K)
Rotational constants (GHz): 0.332, 0.118, 0.089

31
C10H8N6O5S2
N 5.5280 -0.2377 -0.9898
S 4.0431 -0.2340 -0.3402
O 3.7902 -1.5455 0.1604
O 3.9431 0.9222 0.4903
C 2.9091 0.0233 -1.7774
O 3.4331 0.1286 -2.8609
C 1.4805 0.0682 -1.4654
C 0.9785 -0.0231 -0.1423
C -0.3860 0.0399 -0.1132
N -1.1469 -0.0194 1.0445
C -2.5039 0.0308 1.0668
O -3.1970 0.1320 0.0778
C -3.0727 -0.0518 2.4668
N -4.3945 -0.0462 2.5839
C -4.8266 -0.1180 3.8412
N -4.0624 -0.1865 4.9313
C -2.7562 -0.1851 4.6824
N -2.2005 -0.1224 3.4739
S -1.0868 0.2059 -1.6802
C 0.4699 0.1976 -2.4201
C 0.6782 0.3029 -3.8525
N -0.1921 0.4160 -4.7916
O -1.4910 0.4344 -4.2902
H 5.7858 0.6524 -1.3914
H 5.6821 -1.0114 -1.6209
H 1.5876 -0.1253 0.7419
H -0.6772 -0.0964 1.9349
H -5.8977 -0.1207 3.9908
H -2.0879 -0.2395 5.5308
H 1.6987 0.2867 -4.2005
H -2.0285 0.5221 -5.0808